Calculated reaction enthalpies from bond strengths (gas phase, 298.15 K, bond dissociation enthalpies in kcal/mol, machine-learned potential, ±0.6 kcal/mol)

Cc1cccc(C(=O)OCCl)c1 + S -> Cc1cccc(C(=O)OC(S)Cl)c1 + [H][H]: ΔH 13.0 kcal/mol
  broken: C-H in Cc1cccc(C(=O)OCCl)c1 96.8, S-H in S 90.9
  formed: C-S in Cc1cccc(C(=O)OC(S)Cl)c1 70.6, H-H in [H][H] 104.1

Cc1cccc(C(=O)OCO)c1 + [H][H] -> COC(=O)c1cccc(C)c1 + O: ΔH -13.1 kcal/mol
  broken: C-O in Cc1cccc(C(=O)OCO)c1 100.5, H-H in [H][H] 104.1
  formed: C-H in COC(=O)c1cccc(C)c1 99.1, O-H in O 118.6